## Electron affinities of radicals (calculated, isolated molecules, 298.15 K, ±0.02 eV)

radical: anion; electron affinity (eV)
- [CH2]C(=O)C=CC(O)C(C)(C)C: [CH2-]C(=O)C=CC(O)C(C)(C)C; 2.587
- CC(=O)C=CC([O])C(C)(C)C: CC(=O)C=CC([O-])C(C)(C)C; 2.642
- [CH2]C(=O)CC(=O)C=CC(O)Cl: [CH2-]C(=O)CC(=O)C=CC(O)Cl; 2.651
- [CH2]C(=O)CC(=O)C=CC(O)c1ccco1: [CH2-]C(=O)CC(=O)C=CC(O)c1ccco1; 2.510
- CC(=O)[CH]C(=O)C=CC(O)c1ccco1: CC(=O)[CH-]C(=O)C=CC(O)c1ccco1; 3.455
- CC(=O)CC(=O)C=CC([O])c1ccco1: CC(=O)CC(=O)C=CC([O-])c1ccco1; 2.890
- [CH2]C(=O)NC(=O)C=CC(O)C#N: [CH2-]C(=O)NC(=O)C=CC(O)C#N; 2.993
- CC(=O)[N]C(=O)C=CC(O)C#N: CC(=O)[N-]C(=O)C=CC(O)C#N; 4.329
- CC(=O)NC(=O)C=C[C](O)C#N: CC(=O)NC(=O)C=C[C-](O)C#N; 2.772
- CC(=O)NC(=O)C=CC([O])C#N: CC(=O)NC(=O)C=CC([O-])C#N; 3.604